# Isomers of C8H10O2S, calculated (isolated molecules, 298.15 K, ±0.2 kcal/mol)

| isomer | enthalpy above the lowest of these (kcal/mol) |
| --- | --- |
| C=C/C=C(/C(=O)SC)[C@@H]1CO1 | 0.0 |
| C=C/C=C(\C(=O)SC)[C@@H]1CO1 | 0.3 |